## Conformers of C=C/C(=N/O)[C@]1(/C(C)=C/c2cccs2)CNC(Br)(Br)C1 (calculated, gas phase, atoms numbered as in the SMILES, hydrogens last, from a machine-learned potential, ±0.4 kJ/mol)

conformer: shape | ΔE (kJ/mol)
1: C1-C2-C3-N4 -44°; C3-N4-O5-H24 -179°; C2-C3-C6-C7 -121°; C3-C6-C7-C8 -128°; C7-C9-C10-C11 -34° | 0.00
2: C1-C2-C3-N4 -42°; C3-N4-O5-H24 -177°; C2-C3-C6-C7 81°; C3-C6-C7-C8 73°; C7-C9-C10-C11 31° | 7.94
3: C1-C2-C3-N4 -36°; C3-N4-O5-H24 178°; C2-C3-C6-C7 114°; C3-C6-C7-C8 -40°; C7-C9-C10-C11 35° | 9.49